**Computed proton affinities (gas phase, 298.15 K, ±2 kJ/mol)**

NCCOC(=O)NCCl

ion formed	atom	proton affinity (kJ/mol)
[NH3+]CCOC(=O)NCCl	N	949

FC(F)(F)OC1COCC1Cl

ion formed	atom	proton affinity (kJ/mol)
FC(F)(F)OC1C[OH+]CC1Cl	O	777
FC(F)(F)[OH+]C1COCC1Cl	O	696